# Deprotonation enthalpies, computed (isolated molecules, 298.15 K, from a machine-learned potential, ±2 kJ/mol)

## O=C1CCC1Br

ion formed      atom  deprotonation enthalpy (kJ/mol)
O=C1CC[C-]1Br   C     1474
O=C1[CH-]CC1Br  C     1475

## CS(=O)(=O)CCCCF

ion formed            atom  deprotonation enthalpy (kJ/mol)
[CH2-]S(=O)(=O)CCCCF  C     1520
CS(=O)(=O)[CH-]CCCF   C     1531

## NS(=O)(=O)C1CNCS1

ion formed             atom  deprotonation enthalpy (kJ/mol)
[NH-]S(=O)(=O)C1CNCS1  N     1406
NS(=O)(=O)[C-]1CNCS1   C     1506

## C=CCCCCCC#N

ion formed       atom  deprotonation enthalpy (kJ/mol)
C=CCCCC[CH-]C#N  C     1565

## CC(=O)ON=CN

ion formed        atom  deprotonation enthalpy (kJ/mol)
CC(=O)ON=C[NH-]   N     1471
[CH2-]C(=O)ON=CN  C     1556